# Conformers, calculated (gas phase, atoms numbered as in the SMILES, hydrogens last, ±0.1 kcal/mol)

## CO[C@H]1CC[C@H](Br)C[C@@H]1S

| conformer | shape | relative energy (kcal/mol) |
| --- | --- | --- |
| 1 | C1-O2-C3-C4 82°; C8-C9-S10-H23 -176°; O2 on C3 equatorial; Br7 on C6 equatorial; S10 on C9 equatorial | 0.00 |
| 2 | C1-O2-C3-C4 88°; C8-C9-S10-H23 -38°; O2 on C3 equatorial; Br7 on C6 equatorial; S10 on C9 equatorial | 1.67 |
| 3 | C1-O2-C3-C4 -63°; C8-C9-S10-H23 -154°; O2 on C3 equatorial; Br7 on C6 equatorial; S10 on C9 equatorial | 2.22 |
| 4 | C1-O2-C3-C4 -70°; C8-C9-S10-H23 48°; O2 on C3 equatorial; Br7 on C6 equatorial; S10 on C9 equatorial | 2.87 |
| 5 | C1-O2-C3-C4 74°; C8-C9-S10-H23 -178° | 6.49 |

## CO[C@H]1CC[C@@H](Br)C[C@H]1S

| conformer | shape | relative energy (kcal/mol) |
| --- | --- | --- |
| 1 | C1-O2-C3-C4 83°; C8-C9-S10-H23 69°; O2 on C3 axial; Br7 on C6 equatorial; S10 on C9 equatorial | 0.00 |
| 2 | C1-O2-C3-C4 83°; C8-C9-S10-H23 -84°; O2 on C3 axial; Br7 on C6 equatorial; S10 on C9 equatorial | 1.53 |
| 3 | C1-O2-C3-C4 -31°; C8-C9-S10-H23 84°; O2 on C3 axial; Br7 on C6 equatorial; S10 on C9 equatorial | 6.96 |
| 4 | C1-O2-C3-C4 71°; C8-C9-S10-H23 74° | 7.05 |
| 5 | C1-O2-C3-C4 163°; C8-C9-S10-H23 169° | 7.24 |

## C=C[C@H](C[C@@H](C=C)[Si](C)(C)C)c1ccc(N)cc1

| conformer | shape | relative energy (kcal/mol) |
| --- | --- | --- |
| 1 | C1-C2-C3-C4 -112°; C2-C3-C4-C5 65°; C3-C4-C5-C6 64°; C4-C5-C6-C7 -132°; C4-C5-Si8-C9 177° | 0.00 |
| 2 | C1-C2-C3-C4 -114°; C2-C3-C4-C5 65°; C3-C4-C5-C6 66°; C4-C5-C6-C7 22°; C4-C5-Si8-C9 63° | 0.40 |
| 3 | C1-C2-C3-C4 10°; C2-C3-C4-C5 73°; C3-C4-C5-C6 71°; C4-C5-C6-C7 19°; C4-C5-Si8-C9 -174° | 0.55 |
| 4 | C1-C2-C3-C4 125°; C2-C3-C4-C5 177°; C3-C4-C5-C6 170°; C4-C5-C6-C7 18°; C4-C5-Si8-C9 -162° | 0.96 |
| 5 | C1-C2-C3-C4 -115°; C2-C3-C4-C5 -179°; C3-C4-C5-C6 171°; C4-C5-C6-C7 -124°; C4-C5-Si8-C9 -47° | 1.61 |

## C=C[C@@H](C[C@@H](C=C)[Si](C)(C)C)c1ccc(N)cc1

| conformer | shape | relative energy (kcal/mol) |
| --- | --- | --- |
| 1 | C1-C2-C3-C4 -4°; C2-C3-C4-C5 -174°; C3-C4-C5-C6 65°; C4-C5-C6-C7 -134°; C4-C5-Si8-C9 -66° | 0.00 |
| 2 | C1-C2-C3-C4 113°; C2-C3-C4-C5 -177°; C3-C4-C5-C6 64°; C4-C5-C6-C7 -129°; C4-C5-Si8-C9 58° | 0.25 |
| 3 | C1-C2-C3-C4 113°; C2-C3-C4-C5 -177°; C3-C4-C5-C6 63°; C4-C5-C6-C7 -132°; C4-C5-Si8-C9 54° | 0.32 |
| 4 | C1-C2-C3-C4 122°; C2-C3-C4-C5 -63°; C3-C4-C5-C6 168°; C4-C5-C6-C7 18°; C4-C5-Si8-C9 -42° | 2.66 |
| 5 | C1-C2-C3-C4 118°; C2-C3-C4-C5 -55°; C3-C4-C5-C6 87°; C4-C5-C6-C7 35°; C4-C5-Si8-C9 65° | 3.46 |

## CC(=O)NC[C@H](CO)C(C)(C)C

| conformer | shape | relative energy (kcal/mol) |
| --- | --- | --- |
| 1 | C1-C2-N4-C5 178°; C2-N4-C5-C6 95°; N4-C5-C6-C7 -61°; C5-C6-C7-O8 -60°; C6-C7-O8-H22 82°; hydrogen bond O8-H···O3 1.93 Å | 0.00 |
| 2 | C1-C2-N4-C5 -179°; C2-N4-C5-C6 -93°; N4-C5-C6-C7 63°; C5-C6-C7-O8 58°; C6-C7-O8-H22 -84°; hydrogen bond O8-H···O3 1.93 Å | 0.77 |
| 3 | C1-C2-N4-C5 173°; C2-N4-C5-C6 123°; N4-C5-C6-C7 41°; C5-C6-C7-O8 42°; C6-C7-O8-H22 166° | 3.59 |
| 4 | C1-C2-N4-C5 174°; C2-N4-C5-C6 -87°; N4-C5-C6-C7 -81°; C5-C6-C7-O8 51°; C6-C7-O8-H22 74° | 3.88 |
| 5 | C1-C2-N4-C5 -177°; C2-N4-C5-C6 -167°; N4-C5-C6-C7 -53°; C5-C6-C7-O8 76°; C6-C7-O8-H22 69°; hydrogen bond N4-H···O8 2.01 Å | 4.02 |

## CCc1cnc2c(n1)[C@](C)([C@H](C)[N+](=O)[O-])CCCC2

| conformer | shape | relative energy (kcal/mol) |
| --- | --- | --- |
| 1 | C1-C2-C3-C4 -112°; C7-C9-C11-C12 -77°; C9-C11-N13-O14 -102° | 0.00 |
| 2 | C1-C2-C3-C4 110°; C7-C9-C11-C12 -76°; C9-C11-N13-O14 -100° | 0.08 |
| 3 | C1-C2-C3-C4 -109°; C7-C9-C11-C12 -72°; C9-C11-N13-O14 -94° | 0.39 |
| 4 | C1-C2-C3-C4 -111°; C7-C9-C11-C12 -70°; C9-C11-N13-O14 -95° | 0.45 |
| 5 | C1-C2-C3-C4 106°; C7-C9-C11-C12 -72°; C9-C11-N13-O14 -93° | 0.49 |